# Calculated bonds broken and formed (gas phase, 298.15 K, bond dissociation enthalpies in kcal/mol, machine-learned potential, ±0.5 kcal/mol)

C=CCC(=O)NCS + ammonia (N) -> NCS + C=CCC(N)=O; broken C-N in C=CCC(=O)NCS 92.0, N-H in ammonia (N) 107.2; formed C-N in NCS 81.1, N-H in C=CCC(N)=O 112.4; ΔH 199.2 - 193.5 = 5.7 kcal/mol